Heats of reaction (computed, isolated molecules, 298.15 K, ±3 kJ/mol)

reaction: type | reaction enthalpy (kJ/mol)
COC1CCN(OC)C1 + chlorine, ClCl ⇌ CON1CCC(Cl)(OC)C1 + hydrogen chloride, Cl: chlorination of a saturated carbon | -140
COC1CCN(OC)C1 + chlorine, ClCl ⇌ COC1CCN(OC)C1Cl + hydrogen chloride, Cl: chlorination of a saturated carbon | -131
COC1CCN(S(C)(=O)=O)C1 + chlorine, ClCl ⇌ COC1(Cl)CCN(S(C)(=O)=O)C1 + hydrogen chloride, Cl: chlorination of a saturated carbon | -140
COC1CCN(S(C)(=O)=O)C1 + chlorine, ClCl ⇌ CS(=O)(=O)N1CCC(OCCl)C1 + hydrogen chloride, Cl: chlorination of a saturated carbon | -129
COC1CCN(SC)C1 + chlorine, ClCl ⇌ COC1(Cl)CCN(SC)C1 + hydrogen chloride, Cl: chlorination of a saturated carbon | -144
COC1CCN(SC)C1 + chlorine, ClCl ⇌ COC1CCN(SC)C1Cl + hydrogen chloride, Cl: chlorination of a saturated carbon | -145
COC1CCN(c2ccccc2)C1 + chlorine, ClCl ⇌ COC1CCN(c2ccccc2)C1Cl + hydrogen chloride, Cl: chlorination of a saturated carbon | -148
COC1CCN(c2ccccc2)C1 + chlorine, ClCl ⇌ COC1CCN(c2ccccc2Cl)C1 + hydrogen chloride, Cl: chlorination of the aromatic ring | -108
CON1CCC(C(C)(C)C)C1 + methane, C ⇌ isobutane, CC(C)C + CON1CCC(C)C1: exchange of groups with methane | 17
CON1CCC(C(C)(C)C)C1 + chlorine, ClCl ⇌ CON1CCC(Cl)(C(C)(C)C)C1 + hydrogen chloride, Cl: chlorination of a saturated carbon | -127
CON1CCC(C(C)C)C1 + chlorine, ClCl ⇌ CON1CC(Cl)C(C(C)C)C1 + hydrogen chloride, Cl: chlorination of a saturated carbon | -126
CON1CCC(C(C)C)C1 + methane, C ⇌ ethane, CC + CCC1CCN(OC)C1: exchange of groups with methane | 18
CON1CCC(C(F)(F)F)C1 + chlorine, ClCl ⇌ CON1CCC(Cl)(C(F)(F)F)C1 + hydrogen chloride, Cl: chlorination of a saturated carbon | -107
CON1CCC(C(F)(F)F)C1 + methane, C ⇌ CON1CCC(C)C1 + fluoroform, FC(F)F: exchange of groups with methane | 45
CON1CCC(C(N)=O)C1 + chlorine, ClCl ⇌ CON1CCC(Cl)(C(N)=O)C1 + hydrogen chloride, Cl: chlorination of a saturated carbon | -121
CON1CCC(C(N)=O)C1 + chlorine, ClCl ⇌ CON1CC(C(N)=O)CC1Cl + hydrogen chloride, Cl: chlorination of a saturated carbon | -130
CON1CCC(C=O)C1 + methane, C ⇌ formaldehyde, C=O + CON1CCC(C)C1: exchange of groups with methane | 47
CON1CCC(C=O)C1 + chlorine, ClCl ⇌ CON1CCC(Cl)(C=O)C1 + hydrogen chloride, Cl: chlorination of a saturated carbon | -123
CON1CCC(Cc2ccccc2)C1 + chlorine, ClCl ⇌ CON1CCC(Cc2ccc(Cl)cc2)C1 + hydrogen chloride, Cl: chlorination of the aromatic ring | -124
CON1CCC(Cc2ccccc2)C1 + chlorine, ClCl ⇌ CON1CCC(Cl)(Cc2ccccc2)C1 + hydrogen chloride, Cl: chlorination of a saturated carbon | -134
CON1CCC(Cl)C1 + chlorine, ClCl ⇌ CON1CC(Cl)CC1Cl + hydrogen chloride, Cl: chlorination of a saturated carbon | -127
CON1CCC(Cl)C1 ⇌ CON1C=CCC1 + hydrogen chloride, Cl: loss of hydrogen chloride | 54
CON1CCC(N(C)C)C1 + chlorine, ClCl ⇌ CON1CCC(N(C)C)C1Cl + hydrogen chloride, Cl: chlorination of a saturated carbon | -131
CON1CCC(N(C)C)C1 + chlorine, ClCl ⇌ CN(C)C1CCN(OCCl)C1 + hydrogen chloride, Cl: chlorination of a saturated carbon | -137